## Conformers (calculated, gas phase, atoms numbered as in the SMILES, hydrogens last, machine-learned potential, ±0.4 kJ/mol)

### N[C@@H](C=O)c1cscn1

conformer,shape,relative energy (kJ/mol)
1,H10-N1-C2-C3 141°; N1-C2-C3-O4 -12°; N1-C2-C5-C6 -10°; hydrogen bond N1-H···O4 2.18 Å,0.0
2,H10-N1-C2-C3 35°; N1-C2-C3-O4 -8°; N1-C2-C5-C6 125°,6.0
3,H10-N1-C2-C3 -153°; N1-C2-C3-O4 -148°; N1-C2-C5-C6 -150°; hydrogen bond N1-H···N9 2.24 Å,9.5
4,H10-N1-C2-C3 164°; N1-C2-C3-O4 -155°; N1-C2-C5-C6 138°,9.8

### OCc1ccncc1CNC1CCCCCC1

conformer,shape,relative energy (kJ/mol)
1,H18-O1-C2-C3 60°; O1-C2-C3-C4 106°; C7-C8-C9-N10 -116°; C8-C9-N10-C11 77°; C9-N10-C11-C12 -85°; hydrogen bond O1-H···N10 1.90 Å,0.0
2,H18-O1-C2-C3 62°; O1-C2-C3-C4 166°; C7-C8-C9-N10 121°; C8-C9-N10-C11 -68°; C9-N10-C11-C12 97°; hydrogen bond O1-H···N10 1.88 Å,2.1
3,H18-O1-C2-C3 -172°; O1-C2-C3-C4 10°; C7-C8-C9-N10 113°; C8-C9-N10-C11 -170°; C9-N10-C11-C12 171°,8.6
4,H18-O1-C2-C3 -60°; O1-C2-C3-C4 133°; C7-C8-C9-N10 130°; C8-C9-N10-C11 -47°; C9-N10-C11-C12 173°,9.8
5,H18-O1-C2-C3 -57°; O1-C2-C3-C4 101°; C7-C8-C9-N10 -99°; C8-C9-N10-C11 -179°; C9-N10-C11-C12 70°; hydrogen bond N10-H···O1 2.22 Å,10.8

### NNc1nc(C(F)F)cs1

conformer,shape,relative energy (kJ/mol)
1,H11-N1-N2-C3 29°; N1-N2-C3-N4 15°; N4-C5-C6-F7 172°,0.0
2,H11-N1-N2-C3 -144°; N1-N2-C3-N4 -163°; N4-C5-C6-F7 72°,0.7
3,H11-N1-N2-C3 82°; N1-N2-C3-N4 160°; N4-C5-C6-F7 170°,2.2